**Bonds broken and formed, calculated (isolated molecules, 298.15 K, bond dissociation enthalpies in kJ/mol, machine-learned potential, ±2 kJ/mol)**

O=CC1CCCC(Cc2ccccc2)O1 + ClCl → Cl + O=CC1CCCC(Cl)(Cc2ccccc2)O1: ΔH -146 kJ/mol
  broken: H-C in O=CC1CCCC(Cc2ccccc2)O1 399, Cl-Cl in ClCl 242
  formed: H-Cl in Cl 431, C-Cl in O=CC1CCCC(Cl)(Cc2ccccc2)O1 356

O=CC1CCCC(S)O1 + C → CC1CCCC(C=O)O1 + S: ΔH -10 kJ/mol
  broken: C-S in O=CC1CCCC(S)O1 306, C-H in C 438
  formed: C-C in CC1CCCC(C=O)O1 374, S-H in S 380

O=CC1CCCC(c2ccccc2)O1 + [H][H] → c1ccccc1 + O=CC1CCCCO1: ΔH -18 kJ/mol
  broken: C-C in O=CC1CCCC(c2ccccc2)O1 422, H-H in [H][H] 435
  formed: C-H in c1ccccc1 471, C-H in O=CC1CCCCO1 404

O=CC1CCCCO1 + O → O=CO + C1CCOCC1: ΔH -28 kJ/mol
  broken: C-C in O=CC1CCCCO1 335, O-H in O 496
  formed: C-O in O=CO 457, C-H in C1CCOCC1 402